## Proton affinities, calculated (isolated molecules, 298.15 K, machine-learned potential, ±0.5 kcal/mol)

### C#Cc1ccc(SC)s1

ion formed,atom,proton affinity (kcal/mol)
C#Cc1ccc([SH+]C)s1,S,196.8

### CC(Cl)c1ccc(N)cc1

ion formed,atom,proton affinity (kcal/mol)
CC(Cl)c1ccc([NH3+])cc1,N,209.2

### CC(O)CN=[N+]=[N-]

ion formed,atom,proton affinity (kcal/mol)
CC([OH2+])CN=[N+]=[N-],O,191.7